Calculated isomers (isolated molecules, 298.15 K)

C4H7Br (±0.011 eV):

| isomer | relative enthalpy (eV) |
| --- | --- |
| C[C@@H]1C[C@H]1Br | 0.494 |
| BrCC1CC1 | 0.448 |
| bromocyclobutane (BrC1CCC1) | 0.334 |
| C=CCCBr | 0.210 |
| CC/C=C\Br | 0.201 |
| C=C[C@@H](C)Br | 0.108 |
| C/C=C/CBr | 0.102 |
| C=C(C)CBr | 0.058 |
| C/C=C(/C)Br | 0.000 |

C7H8FNO (±0.02 eV):

| isomer | relative enthalpy (eV) |
| --- | --- |
| C#C[C@@H]1CCN(F)C(=O)C1 | 3.415 |
| COCc1cccnc1F | 0.571 |
| NCOc1cccc(F)c1 | 0.331 |
| OCNc1cccc(F)c1 | 0.184 |
| Nc1cccc(OCF)c1 | 0.157 |
| Oc1cccc(NCF)c1 | 0.000 |

C13H15NO2 (±0.03 eV):

| isomer | relative enthalpy (eV) |
| --- | --- |
| O=C(/C=C(\O)C1CCC1)Cc1ccncc1 | 0.747 |
| O=C(/C=C(\O)c1ccncc1)CC1CCC1 | 0.732 |
| C=C(C)CC(=O)/C=C(\O)c1ccc(N)cc1 | 0.000 |

C13H24N2O (±0.03 eV):

| isomer | relative enthalpy (eV) |
| --- | --- |
| O/N=C/[C@@H]1CCCC[C@H]2CCCNCC[C@H]21 | 2.608 |
| CC(C)(C)[C@@H]1CC[C@H]2CCN[C@@H]2[C@@H]1/C=N/O | 2.117 |
| CC(C)[C@@H]1CNCC[C@H]1/N=C/[C@H]1CCCO1 | 1.500 |
| C1CC[C@@H]2COC[C@H]3CCN[C@@H]3N[C@@H]2CC1 | 1.500 |
| CC(=O)[C@@]12CCCCC[C@]1(NN)C[C@H](C)C2 | 1.453 |
| CN(C)[C@@H]1C[C@@H](N)[C@H]2CCCC[C@H](C=O)[C@@H]21 | 1.307 |
| C1CC[C@@H]2N[C@@H]3NCCC[C@H]3CO[C@@H]2CC1 | 1.119 |
| CCN(C(C)=O)[C@@]12CCCC[C@@H]1CCNC2 | 0.427 |
| NC(=O)[C@@H]1CC[C@@H]2CCCCCC[C@H]2NC1 | 0.300 |
| CC(=O)N[C@@]12CCCC[C@H]1CCN(C)CC2 | 0.162 |
| C[C@@H]1C[C@@]2(C(N)=O)CCC[C@H]2C[C@H]1N(C)C | 0.129 |
| O=C(N[C@@H]1CCCCN1)C1CCCCCC1 | 0.000 |

C11H15NS (±0.02 eV):

| isomer | relative enthalpy (eV) |
| --- | --- |
| C#C[C@@]12CCC[C@H](C=C)[C@@H]1SNC2 | 2.203 |
| CN(C)/C=C(\c1cccs1)C1CC1 | 1.642 |
| C=CCCN(C)/C=C/c1cccs1 | 1.236 |
| CSc1cccc(/C=C/N(C)C)c1 | 0.513 |
| SN1CCC(c2ccccc2)CC1 | 0.000 |

C10H13F3O2 (±0.011 eV):

| isomer | relative enthalpy (eV) |
| --- | --- |
| CO[C@@H]1CCCC[C@@H]1C#COC(F)(F)F | 0.010 |
| CO[C@@H]1CCCC[C@H]1C#COC(F)(F)F | 0.000 |

C13H19N (±0.01 eV):

| isomer | relative enthalpy (eV) |
| --- | --- |
| NC[C@H]1CC[C@@H](c2ccccc2)CC1 | 0.063 |
| NC[C@H]1CC[C@H](c2ccccc2)CC1 | 0.000 |

C11H18O (±0.01 eV):

| isomer | relative enthalpy (eV) |
| --- | --- |
| C=CC/C=C\OCC(=C)C(C)C | 0.014 |
| C=CC/C=C/OCC(=C)C(C)C | 0.000 |